Computed enthalpies of isomers of C7H12N2O2 (gas phase, 298.15 K, from a machine-learned potential, ±0.5 kcal/mol)

isomer	enthalpy above the lowest of these (kcal/mol)
CC(=O)CNC(=O)NC1CC1	0.0
OCCc1cc(CCO)[nH]n1	8.0
C=CC/C(=N\CC(N)=O)OC	7.9